## Geometry (calculated, gas phase, Å, at the energy minimum)

28
C8H17NOS
S -0.66 1.84 -0.70
O 1.95 0.58 0.03
C 1.94 -2.00 -1.19
H 1.02 -0.90 1.12
C 0.83 -0.25 0.24
H -2.57 0.10 0.77
C -0.45 0.53 0.54
H 1.55 2.19 1.27
H -0.31 -2.72 -0.17
H -2.52 -2.03 -0.56
H 3.25 1.84 0.92
H -2.98 2.13 -0.03
H -0.35 1.03 1.51
H -1.92 -0.68 -1.51
H 2.35 0.80 2.05
C -1.63 -0.44 0.61
N -0.47 -2.03 -0.90
H 2.82 -1.37 -1.29
C -1.71 -1.31 -0.64
C 0.70 -1.15 -0.99
H -1.49 -1.09 1.48
C -2.06 2.71 0.03
H -2.18 3.63 -0.53
H 0.55 -0.51 -1.86
C 2.28 1.40 1.13
H 2.09 -2.66 -0.33
H -1.86 2.96 1.07
H 1.83 -2.61 -2.07

Structure: CO[C@H]1[C@@H](SC)CCN[C@@H]1C